Computed tautomeric equilibria (gas phase, 298.15 K, ±1.6 kJ/mol):

tautomer A: tautomer B | ΔH (A to B) (kJ/mol) | ΔG (A to B) (kJ/mol) | B at equilibrium (%)
- C=C(O)CN=C(O)NC: CNC(=O)NCC(C)=O | -116 | -122 | >99
- CN=C(O)NC=C(C)O: CNC(=O)NCC(C)=O | -101 | -107 | >99
- C=C(O)CNC(=O)NC: CNC(=O)NCC(C)=O | -41 | -47 | >99
- CNC(O)=NC=C(C)O: CNC(=O)NCC(C)=O | -86 | -91 | >99
- CN=C(O)NCCN: CNC(=O)NCCN | -67 | -65 | >99
- CNC(O)=NCCN: CNC(=O)NCCN | -54 | -55 | >99
- CNC(O)=NCCO: CNC(=O)NCCO | -61 | -64 | >99
- CN=C(O)NCCO: CNC(=O)NCCO | -67 | -69 | >99